Enthalpies of homolysis of C=CCOC(C=C)C(C)(C)C (calculated, gas phase, 298.15 K, ±0.02 eV):

bond: radicals formed | enthalpy of homolysis (eV)
C-C: vinyl radical, [CH]=C + [CH2]OC(C=C)C(C)(C)C | 4.209
C-O: allyl radical, [CH2]C=C + C=CC([O])C(C)(C)C | 3.113
C-O: C=CC[O] + C=C[CH]C(C)(C)C | 3.177
C-C: C=CCO[CH]C(C)(C)C + vinyl radical, [CH]=C | 4.205
C-C: C=C[CH]OCC=C + tert-butyl radical, C[C](C)C | 3.005
C-C: C=CCOC(C=C)[C](C)C + methyl radical, [CH3] | 3.807
C-H: [CH]=CCOC(C=C)C(C)(C)C + hydrogen atom, [H] | 4.828
C-H: C=[C]COC(C=C)C(C)(C)C + hydrogen atom, [H] | 4.716
C-H: C=C[CH]OC(C=C)C(C)(C)C + hydrogen atom, [H] | 3.484
C-H: C=CCO[C](C=C)C(C)(C)C + hydrogen atom, [H] | 3.686
C-H: C=[C]C(OCC=C)C(C)(C)C + hydrogen atom, [H] | 4.697
C-H: [CH]=CC(OCC=C)C(C)(C)C + hydrogen atom, [H] | 4.818
C-H: [CH2]C(C)(C)C(C=C)OCC=C + hydrogen atom, [H] | 4.424